Conformers (calculated, isolated molecules, atoms numbered as in the SMILES, hydrogens last, machine-learned potential, ±0.1 kcal/mol)

C#C[C@H]1CNC[C@H](B(O)O)[C@H](NCc2nc3c(s2)CCCS3)C1:

conformer: shape, energy above the lowest (kcal/mol)
1: C6-C7-B8-O9 -14°; C7-B8-O9-H32 179°; C7-B8-O10-H33 -6°; C7-C11-N12-C13 -55°; C11-N12-C13-C14 -87°, 0.00
2: C6-C7-B8-O9 160°; C7-B8-O9-H32 174°; C7-B8-O10-H33 -178°; C7-C11-N12-C13 168°; C11-N12-C13-C14 -164°, 0.11
3: C6-C7-B8-O9 168°; C7-B8-O9-H32 -1°; C7-B8-O10-H33 -5°; C7-C11-N12-C13 167°; C11-N12-C13-C14 -170°, 1.40
4: C6-C7-B8-O9 -166°; C7-B8-O9-H32 -179°; C7-B8-O10-H33 178°; C7-C11-N12-C13 75°; C11-N12-C13-C14 79°; hydrogen bond N12-H···O9 2.17 Å, 2.04
5: C6-C7-B8-O9 -34°; C7-B8-O9-H32 179°; C7-B8-O10-H33 179°; C7-C11-N12-C13 95°; C11-N12-C13-C14 68°, 6.70

C#C[C@H]1CNC[C@@H](B(O)O)[C@H](NCc2nc3c(s2)CCCS3)C1:

1: C6-C7-B8-O9 110°; C7-B8-O9-H32 13°; C7-B8-O10-H33 177°; C7-C11-N12-C13 166°; C11-N12-C13-C14 -75°; hydrogen bond O9-H···N15 1.92 Å, 0.00
2: C6-C7-B8-O9 150°; C7-B8-O9-H32 2°; C7-B8-O10-H33 -178°; C7-C11-N12-C13 163°; C11-N12-C13-C14 178°; hydrogen bond O9-H···N12 1.82 Å, 2.31
3: C6-C7-B8-O9 73°; C7-B8-O9-H32 175°; C7-B8-O10-H33 -175°; C7-C11-N12-C13 63°; C11-N12-C13-C14 54°, 7.15
4: C6-C7-B8-O9 -136°; C7-B8-O9-H32 -178°; C7-B8-O10-H33 6°; C7-C11-N12-C13 173°; C11-N12-C13-C14 -176°, 8.27
5: C6-C7-B8-O9 53°; C7-B8-O9-H32 152°; C7-B8-O10-H33 -177°; C7-C11-N12-C13 121°; C11-N12-C13-C14 -153°; hydrogen bond O9-H···N15 2.14 Å, 8.69

C#C[C@H]1CNC[C@@H](B(O)O)[C@@H](NCc2nc3c(s2)CCCS3)C1:

1: C6-C7-B8-O9 -45°; C7-B8-O9-H32 -177°; C7-B8-O10-H33 -10°; C7-C11-N12-C13 -73°; C11-N12-C13-C14 -68°; hydrogen bond O10-H···N15 1.86 Å, 0.00
2: C6-C7-B8-O9 -95°; C7-B8-O9-H32 174°; C7-B8-O10-H33 11°; C7-C11-N12-C13 -104°; C11-N12-C13-C14 -180°; hydrogen bond O10-H···N12 1.99 Å, 1.20
3: C6-C7-B8-O9 -76°; C7-B8-O9-H32 -3°; C7-B8-O10-H33 -179°; C7-C11-N12-C13 -167°; C11-N12-C13-C14 -102°; hydrogen bond N12-H···O10 2.22 Å, 2.74
4: C6-C7-B8-O9 -169°; C7-B8-O9-H32 -8°; C7-B8-O10-H33 -176°; C7-C11-N12-C13 106°; C11-N12-C13-C14 178°; hydrogen bond N5-H···O10 2.28 Å; hydrogen bond O9-H···N12 2.06 Å, 3.05
5: C6-C7-B8-O9 -180°; C7-B8-O9-H32 -146°; C7-B8-O10-H33 177°; C7-C11-N12-C13 -144°; C11-N12-C13-C14 143°; hydrogen bond O9-H···N15 2.18 Å, 6.22

C#C[C@H]1CNC[C@H]([C@H](N)C#C)C1:

1: C6-C7-C8-N9 -65°; C7-C8-N9-H22 169°; C2 on C3 axial; C8 on C7 equatorial, 0.00
2: C6-C7-C8-N9 63°; C7-C8-N9-H22 68°; C2 on C3 axial; C8 on C7 equatorial, 0.54
3: C6-C7-C8-N9 180°; C7-C8-N9-H22 75°; C2 on C3 axial; C8 on C7 equatorial, 1.12
4: C6-C7-C8-N9 63°; C7-C8-N9-H22 -70°; C2 on C3 axial; C8 on C7 equatorial, 1.15
5: C6-C7-C8-N9 -179°; C7-C8-N9-H22 -61°; C2 on C3 axial; C8 on C7 equatorial, 1.41

C#C[C@H]1CNC[C@H]([C@@H](N)C#C)C1:

1: C6-C7-C8-N9 59°; C7-C8-N9-H22 -177°; C2 on C3 axial; C8 on C7 equatorial, 0.00
2: C6-C7-C8-N9 170°; C7-C8-N9-H22 -174°; C2 on C3 axial; C8 on C7 equatorial, 0.26
3: C6-C7-C8-N9 173°; C7-C8-N9-H22 -66°; C2 on C3 axial; C8 on C7 equatorial, 0.91
4: C6-C7-C8-N9 171°; C7-C8-N9-H22 70°; C2 on C3 axial; C8 on C7 equatorial, 1.40
5: C6-C7-C8-N9 58°; C7-C8-N9-H22 62°; C2 on C3 axial; C8 on C7 equatorial, 1.89

C#C[C@H]1CNC[C@@H]([C@H](N)C#C)C1:

1: C6-C7-C8-N9 -57°; C7-C8-N9-H22 -67°; C2 on C3 equatorial; C8 on C7 equatorial, 0.00
2: C6-C7-C8-N9 -173°; C7-C8-N9-H22 -72°; C2 on C3 equatorial; C8 on C7 equatorial, 0.47
3: C6-C7-C8-N9 61°; C7-C8-N9-H22 -75°; C2 on C3 equatorial; C8 on C7 equatorial, 0.84
4: C6-C7-C8-N9 -173°; C7-C8-N9-H22 -174°; C2 on C3 equatorial; C8 on C7 equatorial, 1.42
5: C6-C7-C8-N9 -57°; C7-C8-N9-H22 78°; C2 on C3 equatorial; C8 on C7 equatorial, 1.59